Calculated geometry (isolated molecules, Å, at the energy minimum)

19
C8H6FN3O
H 2.0155 -0.0156 -1.2575
H -0.8532 -3.3728 -0.9115
H 0.2030 -4.2956 -1.9580
H -2.4567 0.3134 1.6626
C 0.3814 -1.2242 -0.7592
N 1.1479 -0.0986 -0.7565
H 1.6957 2.6489 0.0729
N -0.0191 -3.4518 -1.4651
O 1.8667 -2.3756 -2.1693
C 0.8115 2.1246 0.4008
N -0.7077 -1.1280 -0.0404
C -0.1068 2.7283 1.2299
H -1.9315 2.6706 2.3406
F 0.1251 3.9919 1.6236
C -0.6607 0.1547 0.4777
C -1.5624 0.8114 1.3187
C -1.2745 2.1101 1.6931
C 0.8239 -2.4065 -1.5379
C 0.5019 0.8149 0.0355

Structure: NC(=O)c1nc2ccc(F)cc2[nH]1

32
C14H14N2O2
N 1.3771 1.0997 0.5565
C 0.8272 -0.0979 0.5987
H -2.5432 3.9177 -1.9664
H -1.8129 1.7888 -2.8377
H -4.1891 3.3148 -1.6980
H -3.0615 0.9153 0.6501
C 1.5617 -1.2841 0.9103
O -2.7743 2.6892 -0.3348
O -1.3726 -1.0977 0.4329
C 2.9447 -1.1231 1.1932
C -2.8565 1.8151 -2.5263
C -0.6600 -0.1092 0.3022
C -2.5710 1.2966 -0.2449
C -3.1367 0.6999 -1.5250
C 3.1731 -3.5009 1.5477
C 3.4989 0.1739 1.1450
N -1.1390 1.0749 -0.1224
H -0.0408 -2.7175 0.7378
H 3.7780 -4.3625 1.7929
H 4.5488 0.3216 1.3581
C 2.6957 1.2331 0.8261
C 1.8007 -3.6668 1.2599
C 1.0074 -2.5925 0.9488
H -2.6757 -0.2542 -1.7606
H 4.7856 -2.1102 1.7291
C -3.1304 3.0479 -1.6798
H 3.0852 2.2403 0.7785
H -3.4855 1.7706 -3.4121
C 3.7352 -2.2536 1.5141
H -0.5274 1.8741 -0.0572
H -4.2106 0.5535 -1.4041
H 1.3681 -4.6567 1.2876

Structure: O=C(N[C@@H]1CCCO1)c1nccc2ccccc12

36
C11H18N2O3SSi
H 0.2287 0.8094 4.4033
H -0.8782 -1.7940 2.3001
C 0.7395 0.7392 3.4418
H 0.4094 -1.6198 0.2696
C -1.5216 -0.9149 2.2426
C 0.7865 1.7065 -0.2942
O 2.3748 1.5856 -4.2778
C 0.7111 -0.6946 -0.2053
H -3.6045 -3.2772 -0.9992
H 4.6671 1.0580 -3.5297
H -4.0993 -1.5881 -0.7470
H -3.1120 -0.4529 0.8941
C -3.2507 -2.2597 -0.8628
H 1.7195 2.5547 -2.0453
C -2.3080 -2.2278 0.3133
O 2.2302 -0.9100 -4.2315
S 2.5707 0.3336 -3.6192
C 1.3688 -0.7650 -1.4284
H 1.3822 1.6141 3.3382
N -2.4310 -1.1509 1.1315
H 0.5520 2.6776 0.1239
H -1.0263 3.0657 1.9504
H 1.5752 -1.7186 -1.8930
N 4.1594 0.2499 -3.2017
Si -0.4785 0.6424 2.0334
H -2.6942 -1.9735 -1.7543
H -2.0792 -0.8772 3.1830
H -2.1670 2.1907 2.9632
O -1.4697 -3.0972 0.4950
C 1.4483 1.6537 -1.5145
C 1.7376 0.4122 -2.0684
C 0.4087 0.5403 0.3854
H 4.5703 -0.6240 -3.4954
C -1.5966 2.1397 2.0344
H 1.3794 -0.1436 3.4620
H -2.3025 2.1158 1.2025

Structure: CC(=O)NC[Si](C)(C)c1ccc(S(N)(=O)=O)cc1

38
C13H20N2OS2
C -1.3492 1.9439 -0.8273
N 3.4340 0.0831 1.7410
H 2.7520 -1.6066 -1.8905
H 0.5912 -3.6376 0.4087
H 0.5616 -2.6963 -1.8945
H -0.0559 -1.5207 -0.7303
H -2.7207 -0.6376 2.7912
H 0.1380 1.8358 -3.1974
C 2.3542 -0.1153 -0.4139
H 1.5134 0.4677 -0.0355
H -1.3258 0.2801 -2.0164
C 1.8827 -1.0525 -1.5211
N -0.6679 0.8301 -1.4771
H 1.0980 1.8723 -1.7211
C 2.9724 -0.8746 0.7502
H -1.8048 2.6457 -1.5391
H 3.9790 0.7865 1.2529
H -5.0746 0.1117 2.5954
H -4.0030 2.5446 -0.7620
C -4.6862 1.3747 0.9055
C -3.7225 1.8476 0.0177
C -2.3983 1.4339 0.1228
H 2.2339 -3.4920 -0.2097
C -3.0054 0.0577 2.0138
C 0.4314 1.2484 -2.3174
H 3.7993 -1.5062 0.4050
S 1.3434 -0.1439 -3.0083
C 1.3503 -2.9245 0.0912
H -5.7117 1.7038 0.8124
C 0.8351 -2.0595 -1.0506
S 1.7501 -1.9464 1.5570
H -0.5906 2.5028 -0.2722
H 3.1007 0.5718 -0.8268
H 3.9838 -0.5685 3.4331
H -1.0199 0.1937 1.2083
C -4.3288 0.4799 1.9051
O 4.4068 -0.5633 2.5718
C -2.0463 0.5296 1.1279

Structure: ON[C@@H]1C[C@H](SCNCc2ccccc2)CCS1

28
C11H15NO
H -3.0361 1.6019 2.5718
C -2.0996 1.0797 2.4351
H -0.0645 -2.0442 -0.1967
H -2.1759 0.1093 4.3497
H 0.2291 -2.2213 -1.9433
C -0.1631 0.5918 1.0689
C 0.6047 0.7592 -0.2198
C -1.6165 0.2417 3.4346
N -0.6354 0.0305 -2.2811
C -1.1645 1.3518 -2.5477
O 1.8594 -1.8188 -0.7192
H 0.5370 1.7870 -0.5659
H 1.6550 0.5329 -0.0381
H -0.0279 -1.0771 4.0222
C 2.6969 -1.5163 -1.8146
C -0.4094 -0.4232 3.2505
H -1.7583 1.9043 0.4849
H -0.7873 2.1526 -1.9096
H 2.4506 -2.1402 -2.6782
H 2.6094 -0.4668 -2.1126
C -1.3781 1.2499 1.2592
C 0.4945 -1.6540 -1.0480
H 1.2503 -0.7696 1.9281
H -0.9561 1.6024 -3.5863
C 0.1038 -0.2080 -1.2732
H -2.2484 1.3086 -2.4415
H 3.7181 -1.7150 -1.5035
C 0.3123 -0.2491 2.0743

Structure: C/N=C(/COC)Cc1ccccc1